A relaxed molecule, calculated positions (Å). Atoms in no particular order

H1: at (-3.010, 0.880, 3.377)
H2: at (-0.526, -0.053, 0.926)
H3: at (0.485, -0.219, -3.453)
O4: at (-1.774, -1.590, 1.466)
C5: at (-0.520, -1.120, 1.129)
C6: at (-2.570, -0.790, 2.241)
N7: at (1.662, 2.577, -1.995)
H8: at (2.211, 2.776, -0.027)
C9: at (1.815, 2.089, -0.763)
C10: at (0.993, -0.085, -1.361)
H11: at (-3.543, -1.244, 2.347)
H12: at (0.861, -2.194, -1.856)
C13: at (-0.007, -1.944, 0.010)
C14: at (0.858, 0.412, -2.658)
H15: at (-1.275, 0.823, 2.740)
C16: at (1.502, 0.785, -0.396)
H17: at (-0.228, -2.999, 0.093)
C18: at (-2.250, 0.371, 2.804)
Br19: at (0.733, -1.316, 2.672)
H20: at (1.688, 0.450, 0.615)
C21: at (0.623, -1.480, -1.076)
H22: at (1.079, 2.135, -3.917)
C23: at (1.193, 1.733, -2.918)

Bonds of each atom but hydrogen, with their lengths:
O4: C5 1.381, C6 1.369
C5: H2 1.086, O4 1.381, C13 1.481, Br19 1.997
C6: O4 1.369, H11 1.079, C18 1.329
N7: C9 1.334, C23 1.336
C9: N7 1.334, H8 1.082, C16 1.390
C10: C14 1.396, C16 1.395, C21 1.471
C13: C5 1.481, H17 1.081, C21 1.339
C14: H3 1.081, C10 1.396, C23 1.387
C16: C9 1.390, C10 1.395, H20 1.081
C18: H1 1.079, C6 1.329, H15 1.077
Br19: C5 1.997
C21: C10 1.471, H12 1.084, C13 1.339
C23: N7 1.336, C14 1.387, H22 1.083

Double bonds: C6=C18, C13=C21
Aromatic bonds: N7:C9, N7:C23, C9:C16, C10:C14, C10:C16, C14:C23

C5 [C@@H]: H2, Br19, C13 clockwise seen from O4
C13=C21 Z: C5 and C10 on the same side

SMILES: C=CO[C@@H](Br)/C=C\c1ccncc1

Atoms in the order of the SMILES: C18, C6, O4, C5, Br19, C13, C21, C10, C16, C9, N7, C23, C14